Electron affinities of radicals (calculated, isolated molecules, 298.15 K, machine-learned potential, ±0.5 kcal/mol)

{"radical": "Cc1cc(C[O])no1", "anion": "Cc1cc(C[O-])no1", "electron_affinity_kcal_per_mol": 51.8}
{"radical": "CC[N]C(=O)OCF", "anion": "CC[N-]C(=O)OCF", "electron_affinity_kcal_per_mol": 69.4}